Computed reaction enthalpies from bond strengths (gas phase, 298.15 K, bond dissociation enthalpies in kJ/mol, ±2 kJ/mol):

O=[N+]([O-])c1c[nH]cn1 + BrBr → O=[N+]([O-])c1c[nH]c(Br)n1 + Br
Broken: C-H in O=[N+]([O-])c1c[nH]cn1 494, Br-Br in BrBr 192
Formed: C-Br in O=[N+]([O-])c1c[nH]c(Br)n1 351, H-Br in Br 365
ΔH = 686 - 716 = -30 kJ/mol